**Conformers, computed (isolated molecules, atoms numbered as in the SMILES, hydrogens last, machine-learned potential, ±0.4 kJ/mol)**

CC#C/C=C\[C@@H]1C[C@@H]1C(C)=O:

conformer: shape, ΔE (kJ/mol)
- 1: C4-C5-C6-C7 -149°; C7-C8-C9-C10 165°, 0.0
- 2: C4-C5-C6-C7 -151°; C7-C8-C9-C10 166°, 0.0
- 3: C4-C5-C6-C7 -151°; C7-C8-C9-C10 168°, 0.0
- 4: C4-C5-C6-C7 -152°; C7-C8-C9-C10 168°, 0.0
- 5: C4-C5-C6-C7 125°; C7-C8-C9-C10 -25°, 15.0

CC#C/C=C/[C@@H]1C[C@@H]1C(F)F:

- 1: C4-C5-C6-C7 -25°; C7-C8-C9-F10 86°, 0.0
- 2: C4-C5-C6-C7 -149°; C7-C8-C9-F10 98°, 0.9
- 3: C4-C5-C6-C7 -33°; C7-C8-C9-F10 -146°, 9.5

CC#C/C=C/[C@@H]1C[C@H]1C(F)F:

- 1: C4-C5-C6-C7 -22°; C7-C8-C9-F10 36°, 0.0
- 2: C4-C5-C6-C7 96°; C7-C8-C9-F10 153°, 0.4
- 3: C4-C5-C6-C7 32°; C7-C8-C9-F10 35°, 2.4

CC#C/C=C\[C@@H]1C[C@@H]1C(F)F:

- 1: C4-C5-C6-C7 -152°; C7-C8-C9-F10 -21°, 0.0
- 2: C4-C5-C6-C7 -146°; C7-C8-C9-F10 -24°, 1.9
- 3: C4-C5-C6-C7 -39°; C7-C8-C9-F10 88°, 3.5
- 4: C4-C5-C6-C7 -40°; C7-C8-C9-F10 88°, 3.5
- 5: C4-C5-C6-C7 -77°; C7-C8-C9-F10 -27°, 11.2